Reaction energies, computed (gas phase, 298.15 K, from a machine-learned potential, ±3 kJ/mol):

reaction	heat of reaction (kJ/mol)	ΔG (kJ/mol)	log10 K
COC(=O)N1CCC(CCO)CC1=O = C=CC1CCN(C(=O)OC)C(=O)C1 + O	35.2	-16.0	2.8
COC(=O)N1CCC(C(C)O)CC1=O = C=CC1CCN(C(=O)OC)C(=O)C1 + O	51.1	5.8	-1.0
C=CC1CC(=O)N(C(=O)OC)CC1Cl + Cl = C=CC1CCN(C(=O)OC)C(=O)C1 + ClCl	124.3	123.4	-21.6
COC(=O)N1CCC(CCBr)CC1=O = C=CC1CCN(C(=O)OC)C(=O)C1 + Br	71.3	26.4	-4.6
O=CCc1ccc(C2CCC2)o1 + [H][H] = OCCc1ccc(C2CCC2)o1	-79.1	-40.7	7.1
OCCc1cc(Cl)c(C2CCC2)o1 + Cl = OCCc1ccc(C2CCC2)o1 + ClCl	112.0	109.3	-19.2
O=[N+]([O-])c1cc(CCO)oc1C1CCC1 + O = OCCc1ccc(C2CCC2)o1 + O[N+](=O)[O-]	117.2	110.5	-19.4
OCCc1oc(C2CCC2)cc1Cl + Cl = OCCc1ccc(C2CCC2)o1 + ClCl	112.2	109.6	-19.2
Cc1ccc(C2(Cl)OCOO2)cc1 + Cl = Cc1ccc(C2OCOO2)cc1 + ClCl	132.0	128.0	-22.4
Cc1ccc(C2OCOO2)cc1Cl + Cl = Cc1ccc(C2OCOO2)cc1 + ClCl	125.4	120.2	-21.1
ClCc1ccc(C2OCOO2)cc1 + Cl = Cc1ccc(C2OCOO2)cc1 + ClCl	111.9	107.6	-18.8
Cc1ccc(C2OCOO2)c(Cl)c1 + Cl = Cc1ccc(C2OCOO2)cc1 + ClCl	118.4	115.5	-20.2
N#CCC(Cl)c1cccs1 = N#CC=Cc1cccs1 + Cl	33.7	-11.6	2.0
N#CCCc1cccs1 = N#CC=Cc1cccs1 + [H][H]	103.1	66.5	-11.6
N#CCC(O)c1cccs1 = N#CC=Cc1cccs1 + O	24.0	-23.4	4.1
N#CC(Br)Cc1cccs1 = N#CC=Cc1cccs1 + Br	30.3	-14.8	2.6
C#CN1CCN(O)CC1Cl + Cl = C#CN1CCN(O)CC1 + ClCl	131.3	128.7	-22.5
C#CN1CCN(O)C(Cl)C1 + Cl = C#CN1CCN(O)CC1 + ClCl	134.5	130.8	-22.9
C=CN1CCN(O)CC1 = C#CN1CCN(O)CC1 + [H][H]	196.3	157.4	-27.6
CC(=O)Oc1nc2ccc(C(=O)O)c([N+](=O)[O-])c2[nH]1 + O = CC(=O)Oc1nc2ccc(C(=O)O)cc2[nH]1 + O[N+](=O)[O-]	96.0	88.4	-15.5
COC(=O)c1ccc2nc(OC(C)=O)[nH]c2c1 + O = CC(=O)Oc1nc2ccc(C(=O)O)cc2[nH]1 + CO	20.2	15.0	-2.6
O=C(CCl)Oc1nc2ccc(C(=O)O)cc2[nH]1 + Cl = CC(=O)Oc1nc2ccc(C(=O)O)cc2[nH]1 + ClCl	90.7	87.2	-15.3
CNC(=O)c1ccc2nc(OC(C)=O)[nH]c2c1 + O = CC(=O)Oc1nc2ccc(C(=O)O)cc2[nH]1 + CN	22.8	20.1	-3.5
CC(O)CC#CCCO = CC(=O)CC#CCCO + [H][H]	62.4	25.0	-4.4
CC(O)(O)CC#CCCO = CC(=O)CC#CCCO + O	25.4	-26.9	4.7
COC(C)(O)CC#CCCO = CC(=O)CC#CCCO + CO	40.1	-19.0	3.3
CC(=O)CC=CCCO = CC(=O)CC#CCCO + [H][H]	165.3	126.2	-22.1